## Conformers of O=S(=O)(Nc1cccnc1)[C@H]1CCCC[C@@H]2NCC[C@H]12, calculated (isolated molecules, atoms numbered as in the SMILES, hydrogens last, machine-learned potential, ±0.004 eV)

{"conformer": "1", "shape": "O1-S2-N4-C5 -169°; S2-N4-C5-C6 134°; O1-S2-C11-C12 -88°", "delta_e_ev": 0.000}
{"conformer": "2", "shape": "O1-S2-N4-C5 -45°; S2-N4-C5-C6 58°; O1-S2-C11-C12 -90°", "delta_e_ev": 0.001}
{"conformer": "3", "shape": "O1-S2-N4-C5 -55°; S2-N4-C5-C6 -124°; O1-S2-C11-C12 44°", "delta_e_ev": 0.001}
{"conformer": "4", "shape": "O1-S2-N4-C5 -58°; S2-N4-C5-C6 -133°; O1-S2-C11-C12 163°", "delta_e_ev": 0.016}
{"conformer": "5", "shape": "O1-S2-N4-C5 172°; S2-N4-C5-C6 50°; O1-S2-C11-C12 -57°", "delta_e_ev": 0.085}